Reaction energies (computed, isolated molecules, 298.15 K, ±0.5 to 1.2 kcal/mol)

| reaction | type | reaction enthalpy (kcal/mol) | Gibbs energy of reaction (kcal/mol) |
| --- | --- | --- | --- |
| CC(=O)NC1CCNC(Oc2cccc(C)c2)C1 + CCO (ethanol) = CC(=O)NC1CCNC(Oc2cccc(CCO)c2)C1 + C (methane) | reverse of the exchange of groups with methane | -10.8 | -5.0 |
| CC(=O)NC1CCNC(Oc2cccc(CC=O)c2)C1 + [H][H] (hydrogen) = CC(=O)NC1CCNC(Oc2cccc(CCO)c2)C1 | reverse of the loss of hydrogen from the alcohol | -22.2 | -10.6 |
| CC(=O)NC1CCNC(Oc2ccc(Cl)c(CCO)c2)C1 + Cl (hydrogen chloride) = CC(=O)NC1CCNC(Oc2cccc(CCO)c2)C1 + ClCl (chlorine) | reverse of the chlorination of the aromatic ring | 23.7 | 25.5 |
| CC(=O)NC1CCNC(Oc2cc(CCO)cc([N+](=O)[O-])c2)C1 + O (water) = CC(=O)NC1CCNC(Oc2cccc(CCO)c2)C1 + O[N+](=O)[O-] (nitric acid) | reverse of the nitration of the aromatic ring with nitric acid | 24.1 | 25.5 |
| C=Cc1cccc(OC2CC(NC(C)=O)CCN2)c1 + O (water) = CC(=O)NC1CCNC(Oc2cccc(CCO)c2)C1 | reverse of the loss of water | -13.9 | 0.3 |
| CC(=O)NC1CCNC(Oc2cccc(CCO)c2Cl)C1 + Cl (hydrogen chloride) = CC(=O)NC1CCNC(Oc2cccc(CCO)c2)C1 + ClCl (chlorine) | reverse of the chlorination of the aromatic ring | 25.3 | 27.0 |
| CC(=O)NC1CC(Cl)NC(Oc2cccc(CCO)c2)C1 + Cl (hydrogen chloride) = CC(=O)NC1CCNC(Oc2cccc(CCO)c2)C1 + ClCl (chlorine) | reverse of the chlorination of a saturated carbon | 23.5 | 25.1 |
| CC(=O)NC1CCNC(Oc2cccc(CCO)c2[N+](=O)[O-])C1 + O (water) = CC(=O)NC1CCNC(Oc2cccc(CCO)c2)C1 + O[N+](=O)[O-] (nitric acid) | reverse of the nitration of the aromatic ring with nitric acid | 23.1 | 23.5 |
| CCNS(=O)(=O)CC(C)(C)Cl + Cl (hydrogen chloride) = CCNS(=O)(=O)CC(C)C + ClCl (chlorine) | reverse of the chlorination of a saturated carbon | 31.8 | 30.4 |
| CC(C)C (isobutane) + CCNS(C)(=O)=O = CCNS(=O)(=O)CC(C)C + C (methane) | reverse of the exchange of groups with methane | -2.6 | -0.8 |
| CC(C)CS(=O)(=O)NCCCl + Cl (hydrogen chloride) = CCNS(=O)(=O)CC(C)C + ClCl (chlorine) | reverse of the chlorination of a saturated carbon | 29.0 | 28.2 |
| C=CCC1C=CCC1O = C=CCC1C=CC=C1 + O (water) | reverse of the addition of water to the C=C bond | 6.5 | -4.8 |
| CC(Br)CC1C=CC=C1 = C=CCC1C=CC=C1 + Br (hydrogen bromide) | reverse of the addition of hydrogen bromide to the C=C bond | 19.9 | 8.9 |
| C=C (ethylene) + CCC1C=CC=C1 = C=CCC1C=CC=C1 + C (methane) | reverse of the exchange of groups with methane | -5.3 | -4.6 |
| C=CCC1C=CC(Br)C1Br = C=CCC1C=CC=C1 + BrBr (bromine) | reverse of the addition of bromine to the C=C bond | 25.8 | 14.0 |
| C=CCC1C2C=CC1CC2 = C=CCC1C=CC=C1 + C=C (ethylene) | reverse of the Diels-Alder reaction with ethylene | 25.7 | 11.8 |
| BrCC(Br)CC1C=CC=C1 = C=CCC1C=CC=C1 + BrBr (bromine) | reverse of the addition of bromine to the C=C bond | 29.9 | 18.3 |
| C=CC(Cl)C1C=CC=C1 + Cl (hydrogen chloride) = C=CCC1C=CC=C1 + ClCl (chlorine) | reverse of the chlorination of a saturated carbon | 30.4 | 29.7 |
| CCCC1C=CC=C1 = C=CCC1C=CC=C1 + [H][H] (hydrogen) | reverse of the hydrogenation of the C=C bond | 29.9 | 21.3 |
| O=Cc1ccc2ccc(F)cc2n1 + [H][H] (hydrogen) = OCc1ccc2ccc(F)cc2n1 | reverse of the loss of hydrogen from the alcohol | -18.3 | -9.6 |
| O=[N+]([O-])c1cc2ccc(CO)nc2cc1F + O (water) = OCc1ccc2ccc(F)cc2n1 + O[N+](=O)[O-] (nitric acid) | reverse of the nitration of the aromatic ring with nitric acid | 22.2 | 20.8 |
| OC(Cl)c1ccc2ccc(F)cc2n1 + Cl (hydrogen chloride) = OCc1ccc2ccc(F)cc2n1 + ClCl (chlorine) | reverse of the chlorination of a saturated carbon | 33.0 | 32.1 |
| CO (methanol) + Cc1ccc2ccc(F)cc2n1 = OCc1ccc2ccc(F)cc2n1 + C (methane) | reverse of the exchange of groups with methane | -6.9 | -4.2 |
| O=[N+]([O-])c1cc(F)cc2nc(CO)ccc12 + O (water) = OCc1ccc2ccc(F)cc2n1 + O[N+](=O)[O-] (nitric acid) | reverse of the nitration of the aromatic ring with nitric acid | 24.8 | 23.4 |
| OCc1cc(Cl)c2ccc(F)cc2n1 + Cl (hydrogen chloride) = OCc1ccc2ccc(F)cc2n1 + ClCl (chlorine) | reverse of the chlorination of the aromatic ring | 29.0 | 28.5 |
| OCc1ccc2ccc(F)c(Cl)c2n1 + Cl (hydrogen chloride) = OCc1ccc2ccc(F)cc2n1 + ClCl (chlorine) | reverse of the chlorination of the aromatic ring | 25.2 | 24.6 |